Conformers, computed (isolated molecules, atoms numbered as in the SMILES, hydrogens last, machine-learned potential, ±0.4 kJ/mol)

CS(=O)(=O)[C@](N)(O)Cc1ccncc1

conformer	shape	relative energy (kJ/mol)
1	C1-S2-C5-N6 155°; S2-C5-N6-H18 -34°; S2-C5-O7-H20 126°; S2-C5-C8-C9 63°; C5-C8-C9-C10 -107°; hydrogen bond N6-H···O4 2.23 Å	0.0
2	C1-S2-C5-N6 45°; S2-C5-N6-H18 -87°; S2-C5-O7-H20 -41°; S2-C5-C8-C9 -176°; C5-C8-C9-C10 -77°; hydrogen bond O7-H···O3 2.16 Å	4.8
3	C1-S2-C5-N6 159°; S2-C5-N6-H18 -44°; S2-C5-O7-H20 152°; S2-C5-C8-C9 175°; C5-C8-C9-C10 -84°	5.3
4	C1-S2-C5-N6 39°; S2-C5-N6-H18 -90°; S2-C5-O7-H20 -45°; S2-C5-C8-C9 66°; C5-C8-C9-C10 82°; hydrogen bond O7-H···O3 2.21 Å	8.0

CS(=O)(=O)C[C@](N)(O)C1CC1

conformer	shape	relative energy (kJ/mol)
1	C1-S2-C5-C6 -90°; S2-C5-C6-N7 56°; C5-C6-N7-H17 165°; C5-C6-O8-H19 57°; C5-C6-C9-C10 153°; hydrogen bond O8-H···O4 2.02 Å	0.0
2	C1-S2-C5-C6 84°; S2-C5-C6-N7 177°; C5-C6-N7-H17 173°; C5-C6-O8-H19 -46°; C5-C6-C9-C10 167°; hydrogen bond O8-H···O3 1.91 Å	4.5
3	C1-S2-C5-C6 170°; S2-C5-C6-N7 65°; C5-C6-N7-H17 -57°; C5-C6-O8-H19 45°; C5-C6-C9-C10 152°; hydrogen bond O8-H···O4 1.96 Å	5.9
4	C1-S2-C5-C6 -161°; S2-C5-C6-N7 -177°; C5-C6-N7-H17 171°; C5-C6-O8-H19 -48°; C5-C6-C9-C10 166°; hydrogen bond O8-H···O4 1.94 Å	7.0
5	C1-S2-C5-C6 -87°; S2-C5-C6-N7 -71°; C5-C6-N7-H17 52°; C5-C6-O8-H19 85°; C5-C6-C9-C10 79°; hydrogen bond N7-H···O3 2.18 Å	12.5

CS(=O)(=O)C[C@](N)(O)C=O

conformer	shape	relative energy (kJ/mol)
1	C1-S2-C5-C6 70°; S2-C5-C6-N7 66°; C5-C6-N7-H16 -171°; C5-C6-O8-H18 -120°; C5-C6-C9-O10 120°; hydrogen bond N7-H···O4 2.07 Å; hydrogen bond O8-H···O10 2.00 Å	0.0
2	C1-S2-C5-C6 -77°; S2-C5-C6-N7 -171°; C5-C6-N7-H16 -176°; C5-C6-O8-H18 -142°; C5-C6-C9-O10 142°; hydrogen bond O8-H···O10 2.02 Å	2.3
3	C1-S2-C5-C6 -79°; S2-C5-C6-N7 66°; C5-C6-N7-H16 81°; C5-C6-O8-H18 47°; C5-C6-C9-O10 -89°; hydrogen bond O8-H···O4 1.87 Å	3.9
4	C1-S2-C5-C6 88°; S2-C5-C6-N7 -45°; C5-C6-N7-H16 79°; C5-C6-O8-H18 -123°; C5-C6-C9-O10 121°; hydrogen bond O8-H···O10 1.97 Å	10.6
5	C1-S2-C5-C6 -165°; S2-C5-C6-N7 -177°; C5-C6-N7-H16 145°; C5-C6-O8-H18 -42°; C5-C6-C9-O10 -123°; hydrogen bond O8-H···O4 1.93 Å	14.3

CS(=O)(=O)C[C@](N)(O)S(C)(=O)=O

conformer	shape	relative energy (kJ/mol)
1	C1-S2-C5-C6 76°; S2-C5-C6-N7 67°; C5-C6-N7-H18 -174°; C5-C6-O8-H20 -165°; C5-C6-S9-C10 -76°; hydrogen bond N7-H···O4 2.07 Å; hydrogen bond O8-H···O11 2.25 Å	0.0
2	C1-S2-C5-C6 -78°; S2-C5-C6-N7 67°; C5-C6-N7-H18 76°; C5-C6-O8-H20 42°; C5-C6-S9-C10 164°; hydrogen bond O8-H···O4 1.82 Å	0.7
3	C1-S2-C5-C6 82°; S2-C5-C6-N7 64°; C5-C6-N7-H18 74°; C5-C6-O8-H20 150°; C5-C6-S9-C10 166°; hydrogen bond N7-H···O3 2.07 Å	4.8
4	C1-S2-C5-C6 95°; S2-C5-C6-N7 160°; C5-C6-N7-H18 -159°; C5-C6-O8-H20 -35°; C5-C6-S9-C10 180°; hydrogen bond O8-H···O3 1.78 Å	5.6
5	C1-S2-C5-C6 -63°; S2-C5-C6-N7 -15°; C5-C6-N7-H18 -152°; C5-C6-O8-H20 -72°; C5-C6-S9-C10 -167°; hydrogen bond N7-H···O4 2.01 Å; hydrogen bond O8-H···O12 2.16 Å	10.3

C[S@](=O)[C@](C)(N)O

conformer	shape	relative energy (kJ/mol)
1	C1-S2-C4-C5 -56°; S2-C4-N6-H14 -175°; S2-C4-O7-H16 42°; hydrogen bond O7-H···O3 2.10 Å	0.0
2	C1-S2-C4-C5 46°; S2-C4-N6-H14 -71°; S2-C4-O7-H16 -47°; hydrogen bond O7-H···O3 2.22 Å	3.6
3	C1-S2-C4-C5 -169°; S2-C4-N6-H14 34°; S2-C4-O7-H16 91°; hydrogen bond N6-H···O3 2.16 Å	8.4
4	C1-S2-C4-C5 -85°; S2-C4-N6-H14 87°; S2-C4-O7-H16 116°; hydrogen bond N6-H···O3 2.19 Å	10.5
5	C1-S2-C4-C5 45°; S2-C4-N6-H14 -51°; S2-C4-O7-H16 -46°; hydrogen bond O7-H···O3 2.20 Å	15.4

C[S@](=O)[C@](N)(O)CC(F)(F)F

conformer	shape	relative energy (kJ/mol)
1	C1-S2-C4-N5 -171°; S2-C4-N5-H15 -56°; S2-C4-O6-H17 37°; S2-C4-C7-C8 -62°; C4-C7-C8-F9 170°; hydrogen bond O6-H···O3 1.96 Å	0.0
2	C1-S2-C4-N5 -74°; S2-C4-N5-H15 -67°; S2-C4-O6-H17 -51°; S2-C4-C7-C8 162°; C4-C7-C8-F9 50°; hydrogen bond O6-H···O3 2.30 Å	0.8
3	C1-S2-C4-N5 67°; S2-C4-N5-H15 154°; S2-C4-O6-H17 93°; S2-C4-C7-C8 179°; C4-C7-C8-F9 -69°; hydrogen bond N5-H···O3 2.16 Å	6.3
4	C1-S2-C4-N5 -75°; S2-C4-N5-H15 172°; S2-C4-O6-H17 -46°; S2-C4-C7-C8 -106°; C4-C7-C8-F9 -63°; hydrogen bond O6-H···O3 2.19 Å	10.9
5	C1-S2-C4-N5 63°; S2-C4-N5-H15 38°; S2-C4-O6-H17 -82°; S2-C4-C7-C8 61°; C4-C7-C8-F9 48°	11.0